# Calculated heats of reaction (gas phase, 298.15 K, from a machine-learned potential, ±3 kJ/mol)

{"reaction": "O=C(C=CO)CC1CC1 + hydrogen bromide, Br = O=C(CC(O)Br)CC1CC1", "heat_of_reaction_kj_per_mol": -33}
{"reaction": "O=C(C=CO)CC1CC1 + hydrogen, [H][H] = O=C(CCO)CC1CC1", "heat_of_reaction_kj_per_mol": -67}
{"reaction": "O=C(C=CO)CC1CC1 + methane, C = CC=CO + O=CCC1CC1", "heat_of_reaction_kj_per_mol": 87}
{"reaction": "O=C(C=CO)CC1CC1 + chlorine, ClCl = O=C(C=CO)CC1CC1Cl + hydrogen chloride, Cl", "heat_of_reaction_kj_per_mol": -119}
{"reaction": "O=C(C=CO)CC1CC1 + hydrogen, [H][H] = OC=CC(O)CC1CC1", "heat_of_reaction_kj_per_mol": -25}
{"reaction": "O=C(C=CO)CC1CC1 + hydroxylamine, NO = OC=CC(CC1CC1)=NO + water, O", "heat_of_reaction_kj_per_mol": -32}
{"reaction": "O=C(C=CO)CC1CC1 + water, O = OC=CC(O)(O)CC1CC1", "heat_of_reaction_kj_per_mol": 12}
{"reaction": "O=C(C=CO)CC1CC1 + water, O = O=C(CC1CC1)C(O)CO", "heat_of_reaction_kj_per_mol": 5}
{"reaction": "COC(=O)C(N)C(=O)OCOC(C)=O + chlorine, ClCl = COC(=O)C(N)C(=O)OC(Cl)OC(C)=O + hydrogen chloride, Cl", "heat_of_reaction_kj_per_mol": -116}
{"reaction": "COC(=O)C(N)C(=O)OCOC(C)=O + methane, C = ethane, CC + COC(=O)C(N)C(=O)OCOC=O", "heat_of_reaction_kj_per_mol": 46}
{"reaction": "COC(=O)C(N)C(=O)OCOC(C)=O + water, O = CC(=O)OCOC(=O)C(N)C(=O)O + methanol, CO", "heat_of_reaction_kj_per_mol": 14}
{"reaction": "COC(=O)C(N)C(=O)OCOC(C)=O + water, O = acetic acid, CC(=O)O + COC(=O)C(N)C(=O)OCO", "heat_of_reaction_kj_per_mol": -6}
{"reaction": "COC(=O)C(N)C(=O)OCOC(C)=O + chlorine, ClCl = COC(=O)C(N)(Cl)C(=O)OCOC(C)=O + hydrogen chloride, Cl", "heat_of_reaction_kj_per_mol": -107}
{"reaction": "COC(=O)C(N)C(=O)OCOC(C)=O + methane, C = CC(=O)OCOC(=O)CN + methyl acetate, COC(C)=O", "heat_of_reaction_kj_per_mol": 3}